**Calculated acidities (isolated molecules, 298.15 K, from a machine-learned potential, ±0.5 kcal/mol)**

NCC(=O)C=CCS

ion formed	atom	deprotonation enthalpy (kcal/mol)
NCC(=O)C=CC[S-]	S	340.8
N[CH-]C(=O)C=CCS	C	354.6
[NH-]CC(=O)C=CCS	N	375.4

NCC(=O)C=CC[N+](=O)[O-]

ion formed	atom	deprotonation enthalpy (kcal/mol)
NCC(=O)C=C[CH-][N+](=O)[O-]	C	324.0
N[CH-]C(=O)C=CC[N+](=O)[O-]	C	345.0
[NH-]CC(=O)C=CC[N+](=O)[O-]	N	370.0

NCC(=O)C=CCc1ccccc1

ion formed	atom	deprotonation enthalpy (kcal/mol)
N[CH-]C(=O)C=CCc1ccccc1	C	355.4
[NH-]CC(=O)C=CCc1ccccc1	N	378.9

NCC=CC(=O)CC(=O)O

ion formed	atom	deprotonation enthalpy (kcal/mol)
NCC=CC(=O)[CH-]C(=O)O	C	329.6
NCC=CC(=O)CC(=O)[O-]	O	335.3

NCC=CC(=O)CC(F)(F)F

ion formed	atom	deprotonation enthalpy (kcal/mol)
NCC=CC(=O)[CH-]C(F)(F)F	C	345.2

NCC=CC(=O)CCN

ion formed	atom	deprotonation enthalpy (kcal/mol)
NCC=CC(=O)[CH-]CN	C	358.1
[NH-]CCC(=O)C=CCN	N	384.5